**Conformers, calculated (isolated molecules, atoms numbered as in the SMILES, hydrogens last, machine-learned potential, ±0.1 kcal/mol)**

**Fc1ccc(CCC[C@@H]2CCCCN2)cc1**

conformer: shape | relative energy (kcal/mol)
1: C4-C5-C6-C7 57°; C5-C6-C7-C8 59°; C6-C7-C8-C9 66°; C7-C8-C9-C10 48°; C8 on C9 equatorial | 0.00
2: C4-C5-C6-C7 113°; C5-C6-C7-C8 -63°; C6-C7-C8-C9 -96°; C7-C8-C9-C10 58°; C8 on C9 equatorial | 1.38
3: C4-C5-C6-C7 104°; C5-C6-C7-C8 -64°; C6-C7-C8-C9 177°; C7-C8-C9-C10 -71°; C8 on C9 axial | 1.90
4: C4-C5-C6-C7 -142°; C5-C6-C7-C8 170°; C6-C7-C8-C9 62°; C7-C8-C9-C10 -94°; C8 on C9 equatorial | 2.51
5: C4-C5-C6-C7 -74°; C5-C6-C7-C8 -63°; C6-C7-C8-C9 -61°; C7-C8-C9-C10 -57°; C8 on C9 axial | 2.70

**O=C[C@@H](/C=C/Oc1ccccc1)C(F)F**

1: O1-C2-C3-C4 -101°; C2-C3-C4-C5 -115°; C4-C5-O6-C7 154°; C5-O6-C7-C8 151°; C2-C3-C13-F14 65° | 0.00
2: O1-C2-C3-C4 -135°; C2-C3-C4-C5 -112°; C4-C5-O6-C7 153°; C5-O6-C7-C8 152°; C2-C3-C13-F14 167° | 0.10
3: O1-C2-C3-C4 11°; C2-C3-C4-C5 -120°; C4-C5-O6-C7 154°; C5-O6-C7-C8 -27°; C2-C3-C13-F14 -57° | 1.08

**CNc1ccc(/N=C(/B(O)O)c2ccn[nH]2)c(C(C)(C)CBr)c1**

1: C1-N2-C3-C4 17°; C5-C6-N7-C8 72°; N7-C8-B9-O10 1°; C8-B9-O10-H30 1°; C8-B9-O11-H31 -180°; hydrogen bond O10-H···N7 2.12 Å; hydrogen bond N16-H···O11 2.03 Å | 0.00
2: C1-N2-C3-C4 165°; C5-C6-N7-C8 50°; N7-C8-B9-O10 8°; C8-B9-O10-H30 0°; C8-B9-O11-H31 2°; hydrogen bond O10-H···N7 2.23 Å | 0.11
3: C1-N2-C3-C4 -164°; C5-C6-N7-C8 69°; N7-C8-B9-O10 180°; C8-B9-O10-H30 -180°; C8-B9-O11-H31 1°; hydrogen bond O11-H···N7 2.12 Å | 0.91

**CC[P@@](CS)c1nnon1**

1: C1-C2-P3-C4 70°; C2-P3-C4-S5 41°; P3-C4-S5-H18 72°; C2-P3-C6-N7 55° | 0.00
2: C1-C2-P3-C4 -41°; C2-P3-C4-S5 -67°; P3-C4-S5-H18 -57°; C2-P3-C6-N7 59° | 0.21
3: C1-C2-P3-C4 176°; C2-P3-C4-S5 44°; P3-C4-S5-H18 74°; C2-P3-C6-N7 56° | 0.79
4: C1-C2-P3-C4 -171°; C2-P3-C4-S5 168°; P3-C4-S5-H18 53°; C2-P3-C6-N7 -56° | 0.86
5: C1-C2-P3-C4 71°; C2-P3-C4-S5 44°; P3-C4-S5-H18 -76°; C2-P3-C6-N7 44° | 0.99

**CS(=O)(=O)CC(O)(O)Cc1ccccc1**

1: C1-S2-C5-C6 79°; S2-C5-C6-O7 60°; C5-C6-O7-H21 -50°; C5-C6-O8-H22 -178°; C5-C6-C9-C10 173°; hydrogen bond O7-H···O3 1.90 Å | 0.00
2: C1-S2-C5-C6 -78°; S2-C5-C6-O7 -59°; C5-C6-O7-H21 45°; C5-C6-O8-H22 -169°; C5-C6-C9-C10 54°; hydrogen bond O7-H···O3 1.87 Å | 0.58
3: C1-S2-C5-C6 -80°; S2-C5-C6-O7 -60°; C5-C6-O7-H21 47°; C5-C6-O8-H22 -165°; C5-C6-C9-C10 -54°; hydrogen bond O7-H···O3 1.89 Å | 0.83
4: C1-S2-C5-C6 76°; S2-C5-C6-O7 -54°; C5-C6-O7-H21 167°; C5-C6-O8-H22 74°; C5-C6-C9-C10 -168° | 3.58
5: C1-S2-C5-C6 154°; S2-C5-C6-O7 57°; C5-C6-O7-H21 180°; C5-C6-O8-H22 56°; C5-C6-C9-C10 -173°; hydrogen bond O8-H···O3 1.93 Å | 4.11

**CC(=O)OCNC(=O)Cc1cccs1**

1: C1-C2-O4-C5 -180°; C2-O4-C5-N6 -67°; O4-C5-N6-C7 -87°; C5-N6-C7-O8 -11°; N6-C7-C9-C10 -33° | 0.00
2: C1-C2-O4-C5 -176°; C2-O4-C5-N6 66°; O4-C5-N6-C7 79°; C5-N6-C7-O8 18°; N6-C7-C9-C10 65° | 0.77
3: C1-C2-O4-C5 -175°; C2-O4-C5-N6 66°; O4-C5-N6-C7 79°; C5-N6-C7-O8 20°; N6-C7-C9-C10 71° | 0.82
4: C1-C2-O4-C5 179°; C2-O4-C5-N6 68°; O4-C5-N6-C7 92°; C5-N6-C7-O8 6°; N6-C7-C9-C10 170° | 2.82
5: C1-C2-O4-C5 -177°; C2-O4-C5-N6 165°; O4-C5-N6-C7 -84°; C5-N6-C7-O8 164°; N6-C7-C9-C10 78° | 4.04